## Computed geometry of C=C/C=C/C=C/C=C/COC, C10H14O (gas phase, Å, at the energy minimum)

Rotational constants (GHz): 9.427, 0.219, 0.218

25
C10H14O
C 2.578 -5.723 0.299
C 1.743 -4.768 0.731
C 1.683 -3.436 0.170
C 0.841 -2.479 0.612
C 0.765 -1.153 0.053
C -0.085 -0.204 0.498
C -0.178 1.121 -0.072
C -1.020 2.066 0.370
C -1.099 3.435 -0.208
O -2.438 3.695 -0.582
C -2.585 5.003 -1.081
H 3.268 -5.535 -0.513
H 2.587 -6.705 0.746
H 1.061 -4.983 1.546
H 2.356 -3.212 -0.652
H 0.170 -2.708 1.434
H 1.429 -0.922 -0.774
H -0.747 -0.436 1.325
H 0.478 1.346 -0.908
H -1.691 1.851 1.194
H -0.779 4.182 0.530
H -0.435 3.520 -1.077
H -2.294 5.747 -0.332
H -1.976 5.156 -1.977
H -3.632 5.139 -1.332